# Computed bond dissociation enthalpy by substituent (gas phase, 298.15 K, ±0.5 kcal/mol)

substituent	molecule	product	bond dissociation enthalpy (kcal/mol)
formyl	NC(=O)C(Br)CCC=O	NC(=O)[CH]Br + [CH2]CC=O	84.7
cyclobutyl	NC(=O)C(Br)CCC1CCC1	NC(=O)[CH]Br + [CH2]CC1CCC1	85.0
phenyl	NC(=O)C(Br)CCc1ccccc1	NC(=O)[CH]Br + [CH2]Cc1ccccc1	86.0
H	CCC(Br)C(N)=O	[CH2]C + NC(=O)[CH]Br	84.3
4-cyanophenyl	N#Cc1ccc(CCC(Br)C(N)=O)cc1	[CH2]Cc1ccc(C#N)cc1 + NC(=O)[CH]Br	85.7
dimethylamino	CN(C)CCC(Br)C(N)=O	[CH2]CN(C)C + NC(=O)[CH]Br	85.8
acetamido	CC(=O)NCCC(Br)C(N)=O	[CH2]CNC(C)=O + NC(=O)[CH]Br	87.4
2-furyl	NC(=O)C(Br)CCc1ccco1	NC(=O)[CH]Br + [CH2]Cc1ccco1	86.1

substituent	molecule	product	bond dissociation enthalpy (kcal/mol)
2-hydroxyethyl	C#CCCC(O)(O)CCO	C#CC[CH]C(O)(O)CCO + [H]	101.7
H	C#CCCC(O)O	C#CC[CH]C(O)O + [H]	101.7
methylsulfinyl	C#CCCC(O)(O)S(C)=O	C#CC[CH]C(O)(O)S(C)=O + [H]	98.4
cyanomethyl	C#CCCC(O)(O)CC#N	C#CC[CH]C(O)(O)CC#N + [H]	101.9
ethyl	C#CCCC(O)(O)CC	C#CC[CH]C(O)(O)CC + [H]	101.6
acetamido	C#CCCC(O)(O)NC(C)=O	C#CC[CH]C(O)(O)NC(C)=O + [H]	103.7
bromo	C#CCCC(O)(O)Br	C#CC[CH]C(O)(O)Br + [H]	100.5

substituent	molecule	product	bond dissociation enthalpy (kcal/mol)
methyl	CC(=O)ON1CCC(C)CC1	CC(=O)ON1C[CH]C(C)CC1 + [H]	100.7
hydroxy	CC(=O)ON1CCC(O)CC1	CC(=O)ON1C[CH]C(O)CC1 + [H]	101.9
acetyl	CC(=O)ON1CCC(C(C)=O)CC1	CC(=O)ON1C[CH]C(C(C)=O)CC1 + [H]	100.9
isopropyl	CC(=O)ON1CCC(C(C)C)CC1	CC(=O)ON1C[CH]C(C(C)C)CC1 + [H]	99.3
vinyl	C=CC1CCN(OC(C)=O)CC1	C=CC1[CH]CN(OC(C)=O)CC1 + [H]	100.4
hydroxymethyl	CC(=O)ON1CCC(CO)CC1	CC(=O)ON1C[CH]C(CO)CC1 + [H]	100.6
methylthio	CSC1CCN(OC(C)=O)CC1	CSC1[CH]CN(OC(C)=O)CC1 + [H]	100.0
benzyl	CC(=O)ON1CCC(Cc2ccccc2)CC1	CC(=O)ON1C[CH]C(Cc2ccccc2)CC1 + [H]	99.3
mercapto	CC(=O)ON1CCC(S)CC1	CC(=O)ON1C[CH]C(S)CC1 + [H]	101.1
amino	CC(=O)ON1CCC(N)CC1	CC(=O)ON1C[CH]C(N)CC1 + [H]	101.3
formyl	CC(=O)ON1CCC(C=O)CC1	CC(=O)ON1C[CH]C(C=O)CC1 + [H]	100.4
methylsulfonyl	CC(=O)ON1CCC(S(C)(=O)=O)CC1	CC(=O)ON1C[CH]C(S(C)(=O)=O)CC1 + [H]	101.8